Relaxed molecules: calculated positions (Å); atoms in no particular order

H1: at (-1.685, -2.092, -2.683)
H2: at (-1.990, -0.529, -1.905)
C3: at (0.661, 0.291, -1.685)
H4: at (1.651, -0.971, -3.833)
C5: at (0.875, -0.086, -0.251)
H6: at (1.011, 1.470, 4.356)
H7: at (-1.195, -1.804, -1.007)
O8: at (-0.170, 1.443, -1.736)
H9: at (0.243, 2.342, 3.013)
P10: at (0.621, -0.035, 2.493)
H11: at (-0.299, 1.659, -2.662)
C12: at (0.050, -0.852, -2.466)
C13: at (-1.124, -0.207, 3.052)
C14: at (-1.282, -1.352, -1.995)
H15: at (1.970, 1.936, 2.950)
C16: at (0.315, 0.525, 0.795)
H17: at (-1.578, -1.068, 2.565)
H18: at (-1.712, 0.684, 2.822)
H19: at (-0.344, 1.370, 0.620)
C20: at (0.990, 1.589, 3.273)
H21: at (1.536, -0.933, -0.093)
C22: at (0.688, -1.357, -3.524)
H23: at (0.269, -2.169, -4.102)
H24: at (1.640, 0.516, -2.125)
H25: at (-1.141, -0.375, 4.128)

Bonds of each atom but hydrogen, with their lengths:
C3: C5 1.498, O8 1.421, C12 1.513, H24 1.097
C5: C3 1.498, C16 1.335, H21 1.086
O8: C3 1.421, H11 0.960
P10: C13 1.840, C16 1.814, C20 1.839
C12: C3 1.513, C14 1.499, C22 1.335
C13: P10 1.840, H17 1.088, H18 1.092, H25 1.089
C14: H1 1.088, H2 1.089, H7 1.090, C12 1.499
C16: C5 1.335, P10 1.814, H19 1.086
C20: H6 1.090, H9 1.092, P10 1.839, H15 1.089
C22: H4 1.083, C12 1.335, H23 1.081

Double bonds: C5=C16, C12=C22

SMILES: C=C(C)[C@@H](O)/C=C/P(C)C

Atoms in the order of the SMILES: C22, C12, C14, C3, O8, C5, C16, P10, C13, C20


C1: at (0.662, -2.613, 0.834)
H2: at (0.577, 0.037, -1.981)
O3: at (0.986, 4.568, -0.769)
C4: at (0.752, -3.987, 0.645)
C5: at (0.052, -1.795, -0.115)
H6: at (-0.503, 5.583, 1.164)
H7: at (0.858, 2.441, -1.826)
C8: at (-0.480, -2.381, -1.265)
C9: at (-1.518, 0.052, 0.429)
H10: at (-0.809, -4.219, -2.354)
C11: at (-0.077, -0.314, 0.128)
H12: at (0.505, -0.035, 1.011)
C13: at (0.462, 3.987, 0.158)
F14: at (0.296, -5.856, -0.698)
C15: at (0.354, 0.534, -1.048)
H16: at (-0.300, 2.220, 0.894)
O17: at (-1.834, 0.884, 1.250)
C18: at (0.043, 4.681, 1.426)
H19: at (-0.957, -1.765, -2.015)
H20: at (-2.281, -0.459, -0.182)
H21: at (-0.571, 4.053, 2.069)
H22: at (1.078, -2.172, 1.730)
H23: at (0.939, 4.978, 1.968)
H24: at (1.228, -4.630, 1.371)
C25: at (0.215, -4.530, -0.506)
C26: at (0.498, 1.864, -0.986)
C27: at (-0.403, -3.753, -1.469)
N28: at (0.225, 2.629, 0.135)

Bonds of each atom but hydrogen, with their lengths:
C1: C4 1.390, C5 1.393, H22 1.082
O3: C13 1.213
C4: C1 1.390, H24 1.080, C25 1.381
C5: C1 1.393, C8 1.396, C11 1.506
C8: C5 1.396, H19 1.081, C27 1.389
C9: C11 1.517, O17 1.211, H20 1.103
C11: C5 1.506, C9 1.517, H12 1.094, C15 1.513
C13: O3 1.213, C18 1.505, N28 1.379
F14: C25 1.342
C15: H2 1.080, C11 1.513, C26 1.339
O17: C9 1.211
C18: H6 1.086, C13 1.505, H21 1.088, H23 1.088
C25: C4 1.381, F14 1.342, C27 1.383
C26: H7 1.081, C15 1.339, N28 1.384
C27: C8 1.389, H10 1.079, C25 1.383
N28: C13 1.379, H16 1.009, C26 1.384

Double bonds: O3=C13, C9=O17, C15=C26
Aromatic bonds: C1:C4, C1:C5, C4:C25, C5:C8, C8:C27, C25:C27

SMILES: CC(=O)N/C=C\[C@@H](C=O)c1ccc(F)cc1

Atoms in the order of the SMILES: C18, C13, O3, N28, C26, C15, C11, C9, O17, C5, C1, C4, C25, F14, C27, C8